Calculated conformers (isolated molecules, atoms numbered as in the SMILES, hydrogens last, ±0.1 kcal/mol)

COC(=O)[C@@H]1CC[C@H](C(F)(F)F)C[C@H]1C:

conformer  shape                                                                                                              ΔE (kcal/mol)
1          C1-O2-C3-O4 0°; O2-C3-C5-C6 -48°; C7-C8-C9-F10 178°; C3 on C5 axial; C9 on C8 equatorial; C15 on C14 axial         0.00
2          C1-O2-C3-O4 -1°; O2-C3-C5-C6 -103°; C7-C8-C9-F10 176°; C3 on C5 equatorial; C9 on C8 axial; C15 on C14 equatorial  0.32
3          C1-O2-C3-O4 -1°; O2-C3-C5-C6 -91°; C7-C8-C9-F10 57°; C3 on C5 equatorial; C9 on C8 axial; C15 on C14 equatorial    0.32
4          C1-O2-C3-O4 0°; O2-C3-C5-C6 70°; C7-C8-C9-F10 -63°; C3 on C5 equatorial; C9 on C8 axial; C15 on C14 equatorial     0.61

COC(=O)[C@@H]1CC[C@@H](C(F)(F)F)S[C@@H]2NCOC[C@H]21:

conformer  shape                                                                                               ΔE (kcal/mol)
1          C1-O2-C3-O4 -2°; O2-C3-C5-C6 -89°; C7-C8-C9-F10 -173°; S13 on C14 equatorial; C5 on C19 equatorial  0.00
2          C1-O2-C3-O4 0°; O2-C3-C5-C6 67°; C7-C8-C9-F10 66°; S13 on C14 equatorial; C5 on C19 equatorial      0.43
3          C1-O2-C3-O4 -1°; O2-C3-C5-C6 -74°; C7-C8-C9-F10 -173°                                               4.51